# Hydrogenation of the C=O bond with [H][H] by substituent, computed (isolated molecules, 298.15 K, ±0.6 kcal/mol)

substituent	molecule	product	reaction enthalpy (kcal/mol)
nitro	CS(=O)(=O)CC(=O)C[N+](=O)[O-]	CS(=O)(=O)CC(O)C[N+](=O)[O-]	-21.3
trifluoromethoxy	CS(=O)(=O)CC(=O)COC(F)(F)F	CS(=O)(=O)CC(O)COC(F)(F)F	-20.6
fluoro	CS(=O)(=O)CC(=O)CF	CS(=O)(=O)CC(O)CF	-20.5
cyano	CS(=O)(=O)CC(=O)CC#N	CS(=O)(=O)CC(O)CC#N	-20.4
chloro	CS(=O)(=O)CC(=O)CCl	CS(=O)(=O)CC(O)CCl	-20.2
carbamoyl	CS(=O)(=O)CC(=O)CC(N)=O	CS(=O)(=O)CC(O)CC(N)=O	-20.0
carboxy	CS(=O)(=O)CC(=O)CC(=O)O	CS(=O)(=O)CC(O)CC(=O)O	-19.7
trifluoromethyl	CS(=O)(=O)CC(=O)CC(F)(F)F	CS(=O)(=O)CC(O)CC(F)(F)F	-19.6
bromo	CS(=O)(=O)CC(=O)CBr	CS(=O)(=O)CC(O)CBr	-19.5
methoxycarbonyl	COC(=O)CC(=O)CS(C)(=O)=O	COC(=O)CC(O)CS(C)(=O)=O	-19.4
methoxy	COCC(=O)CS(C)(=O)=O	COCC(O)CS(C)(=O)=O	-19.4
acetamido	CC(=O)NCC(=O)CS(C)(=O)=O	CC(=O)NCC(O)CS(C)(=O)=O	-19.4
methylsulfonyl	CS(=O)(=O)CC(=O)CS(C)(=O)=O	CS(=O)(=O)CC(O)CS(C)(=O)=O	-19.3
ethynyl	C#CCC(=O)CS(C)(=O)=O	C#CCC(O)CS(C)(=O)=O	-19.2
dimethylamino	CN(C)CC(=O)CS(C)(=O)=O	CN(C)CC(O)CS(C)(=O)=O	-18.7
amino	CS(=O)(=O)CC(=O)CN	CS(=O)(=O)CC(O)CN	-17.9
aminomethyl	CS(=O)(=O)CC(=O)CCN	CS(=O)(=O)CC(O)CCN	-17.8
acetoxy	CC(=O)OCC(=O)CS(C)(=O)=O	CC(=O)OCC(O)CS(C)(=O)=O	-17.8
mercapto	CS(=O)(=O)CC(=O)CS	CS(=O)(=O)CC(O)CS	-17.7
vinyl	C=CCC(=O)CS(C)(=O)=O	C=CCC(O)CS(C)(=O)=O	-17.6
phenyl	CS(=O)(=O)CC(=O)Cc1ccccc1	CS(=O)(=O)CC(O)Cc1ccccc1	-17.6
hydroxy	CS(=O)(=O)CC(=O)CO	CS(=O)(=O)CC(O)CO	-17.3
methylthio	CSCC(=O)CS(C)(=O)=O	CSCC(O)CS(C)(=O)=O	-17.0
cyclopropyl	CS(=O)(=O)CC(=O)CC1CC1	CS(=O)(=O)CC(O)CC1CC1	-16.5
H	CC(=O)CS(C)(=O)=O	CC(O)CS(C)(=O)=O	-16.5
hydroxymethyl	CS(=O)(=O)CC(=O)CCO	CS(=O)(=O)CC(O)CCO	-16.2
isopropyl	CC(C)CC(=O)CS(C)(=O)=O	CC(C)CC(O)CS(C)(=O)=O	-16.1
methyl	CCC(=O)CS(C)(=O)=O	CCC(O)CS(C)(=O)=O	-16.1
benzyl	CS(=O)(=O)CC(=O)CCc1ccccc1	CS(=O)(=O)CC(O)CCc1ccccc1	-15.6
ethyl	CCCC(=O)CS(C)(=O)=O	CCCC(O)CS(C)(=O)=O	-15.4
tert-butyl	CC(C)(C)CC(=O)CS(C)(=O)=O	CC(C)(C)CC(O)CS(C)(=O)=O	-15.4